# Geometry (computed, isolated molecules, Å, at the energy minimum)

26
C9H15NS
H 2.348 1.427 -2.304
H 3.295 -0.465 -0.813
C 2.633 0.337 -0.504
H -2.890 2.353 0.104
C -1.693 -1.315 1.621
H 0.351 -1.071 2.110
N -0.291 -0.880 -0.315
C -0.016 -0.893 -1.674
H -1.243 1.800 -0.227
C 2.643 0.743 0.765
H 1.078 -0.303 -3.335
H -2.691 -1.485 2.004
S -2.897 0.057 -0.420
H -1.962 -2.083 -0.347
H -0.810 -1.329 3.523
H 1.087 1.658 -1.112
H -2.011 1.443 1.345
C -2.176 1.551 0.275
H -0.598 -1.610 -2.238
C 0.913 -0.141 -2.280
C -1.620 -1.162 0.132
H 0.176 -0.152 0.203
C -0.661 -1.225 2.458
C 1.736 0.902 -1.569
H 3.309 0.303 1.494
H 1.990 1.538 1.105

Structure: C=CC/C=C\N[C@@H](C=C)SC